Electron affinities of radicals (calculated, isolated molecules, 298.15 K, ±2 kJ/mol)

radical	anion	electron affinity (kJ/mol)
[NH]c1cc(Cc2ccccc2)nc([N+](=O)[O-])c1	[NH-]c1cc(Cc2ccccc2)nc([N+](=O)[O-])c1	290.6
COC=CCC[O]	COC=CCC[O-]	188.4
[O]CC(CO)Cc1ccccc1	[O-]CC(CO)Cc1ccccc1	266.7
CSC1CCCC(C([NH])=O)N1	CSC1CCCC(C([NH-])=O)N1	307.5
C(=CC1CCc2ccccc21)C1CC[N]N1	C(=CC1CCc2ccccc21)C1CC[N-]N1	21.9
C(=CC1CCc2ccccc21)C1CCN[N]1	C(=CC1CCc2ccccc21)C1CCN[N-]1	43.0
CC#CC([NH])(O)CC1CCC1	CC#CC([NH-])(O)CC1CCC1	165.1
CC#CC(N)([O])CC1CCC1	CC#CC(N)([O-])CC1CCC1	232.3
CC(C)(C)CC=CC(=O)[CH]C1CC1	CC(C)(C)CC=CC(=O)[CH-]C1CC1	174.2
[NH]S(=O)(=O)C1CCS1	[NH-]S(=O)(=O)C1CCS1	332.8
NS(=O)(=O)[C]1CCS1	NS(=O)(=O)[C-]1CCS1	174.5